Computed conformers (isolated molecules, atoms numbered as in the SMILES, hydrogens last, ±0.4 kJ/mol)

C=CC/C(O)=C/C(=O)Cc1ccccc1

conformer: shape, ΔE (kJ/mol)
1: C1-C2-C3-C4 -118°; C2-C3-C4-O5 -165°; C3-C4-O5-H21 -179°; C4-C6-C7-O8 0°; C6-C7-C9-C10 -57°; hydrogen bond O5-H···O8 1.66 Å, 0.0
2: C1-C2-C3-C4 -121°; C2-C3-C4-O5 -64°; C3-C4-O5-H21 179°; C4-C6-C7-O8 0°; C6-C7-C9-C10 -57°; hydrogen bond O5-H···O8 1.65 Å, 1.2
3: C1-C2-C3-C4 -125°; C2-C3-C4-O5 -63°; C3-C4-O5-H21 179°; C4-C6-C7-O8 1°; C6-C7-C9-C10 -79°; hydrogen bond O5-H···O8 1.65 Å, 1.3
4: C1-C2-C3-C4 -114°; C2-C3-C4-O5 74°; C3-C4-O5-H21 -179°; C4-C6-C7-O8 1°; C6-C7-C9-C10 -55°; hydrogen bond O5-H···O8 1.66 Å, 3.7
5: C1-C2-C3-C4 2°; C2-C3-C4-O5 78°; C3-C4-O5-H21 -179°; C4-C6-C7-O8 1°; C6-C7-C9-C10 -56°; hydrogen bond O5-H···O8 1.66 Å, 4.6

C=CC/C(O)=C\C(=O)Cc1ccccc1

1: C1-C2-C3-C4 -109°; C2-C3-C4-O5 43°; C3-C4-O5-H21 -9°; C4-C6-C7-O8 -6°; C6-C7-C9-C10 -75°, 0.0
2: C1-C2-C3-C4 109°; C2-C3-C4-O5 -43°; C3-C4-O5-H21 9°; C4-C6-C7-O8 4°; C6-C7-C9-C10 -65°, 0.0
3: C1-C2-C3-C4 115°; C2-C3-C4-O5 83°; C3-C4-O5-H21 -177°; C4-C6-C7-O8 1°; C6-C7-C9-C10 58°, 3.1
4: C1-C2-C3-C4 -114°; C2-C3-C4-O5 -84°; C3-C4-O5-H21 177°; C4-C6-C7-O8 -1°; C6-C7-C9-C10 -69°, 3.2
5: C1-C2-C3-C4 -15°; C2-C3-C4-O5 -60°; C3-C4-O5-H21 13°; C4-C6-C7-O8 2°; C6-C7-C9-C10 66°, 4.9

FC(F)(F)O[C@]12CNC[C@H]1[C@]1(/C=C/c3ccncc3Cl)OCC[C@@H]12

1: F1-C2-O5-C6 -156°; C2-O5-C6-C7 -53°; C10-C11-C12-C13 -129°; C12-C13-C14-C15 24°, 0.0
2: F1-C2-O5-C6 74°; C2-O5-C6-C7 101°; C10-C11-C12-C13 -126°; C12-C13-C14-C15 -24°, 6.6
3: F1-C2-O5-C6 75°; C2-O5-C6-C7 100°; C10-C11-C12-C13 -124°; C12-C13-C14-C15 21°, 7.0
4: F1-C2-O5-C6 -84°; C2-O5-C6-C7 53°; C10-C11-C12-C13 -126°; C12-C13-C14-C15 -25°, 9.1
5: F1-C2-O5-C6 -33°; C2-O5-C6-C7 -53°; C10-C11-C12-C13 -59°; C12-C13-C14-C15 32°, 16.0

FC(F)(F)O[C@]12CNC[C@H]1[C@@]1(/C=C\c3ccncc3Cl)OCC[C@H]12

1: F1-C2-O5-C6 -48°; C2-O5-C6-C7 -63°; C10-C11-C12-C13 127°; C12-C13-C14-C15 -60°, 0.0
2: F1-C2-O5-C6 79°; C2-O5-C6-C7 -169°; C10-C11-C12-C13 42°; C12-C13-C14-C15 48°, 3.8
3: F1-C2-O5-C6 -46°; C2-O5-C6-C7 -60°; C10-C11-C12-C13 164°; C12-C13-C14-C15 -93°, 5.2
4: F1-C2-O5-C6 -45°; C2-O5-C6-C7 -60°; C10-C11-C12-C13 162°; C12-C13-C14-C15 72°, 6.8
5: F1-C2-O5-C6 -175°; C2-O5-C6-C7 -66°; C10-C11-C12-C13 -56°; C12-C13-C14-C15 -83°, 10.9